# Enthalpies of homolysis, computed (isolated molecules, 298.15 K, some bonds left out, ±1.8 kJ/mol)

## NC(=S)CC(F)(F)F

| bond | radicals formed | enthalpy of homolysis (kJ/mol) |
| --- | --- | --- |
| C-F | NC(=S)C[C](F)F + [F] (fluorine atom) | 529.2 |
| C-N | [NH2] (amino radical) + FC(F)(F)C[C]=S | 412.6 |
| N-H | [NH]C(=S)CC(F)(F)F + [H] (hydrogen atom) | 401.6 |
| C-H | NC(=S)[CH]C(F)(F)F + [H] (hydrogen atom) | 388.0 |
| C-C | [CH2]C(N)=S + F[C](F)F | 371.2 |
| C-C | N[C]=S + [CH2]C(F)(F)F | 356.1 |

## CC(N)(O)S

| bond | radicals formed | enthalpy of homolysis (kJ/mol) |
| --- | --- | --- |
| C-H | [CH2]C(N)(O)S + [H] (hydrogen atom) | 423.7 |
| N-H | CC([NH])(O)S + [H] (hydrogen atom) | 415.9 |
| C-O | C[C](N)S + [OH] (hydroxyl radical) | 379.4 |
| S-H | CC(N)(O)[S] + [H] (hydrogen atom) | 366.9 |
| C-N | C[C](O)S + [NH2] (amino radical) | 352.3 |
| C-C | [CH3] (methyl radical) + N[C](O)S | 348.8 |
| C-S | C[C](N)O + [SH] (sulfanyl radical) | 293.4 |

## NC1CCCO1

| bond | radicals formed | enthalpy of homolysis (kJ/mol) |
| --- | --- | --- |
| N-H | [NH]C1CCCO1 + [H] (hydrogen atom) | 427.2 |
| C-H | NC1[CH]CCO1 + [H] (hydrogen atom) | 413.2 |
| C-H | NC1C[CH]CO1 + [H] (hydrogen atom) | 409.4 |
| C-H | N[C]1CCCO1 + [H] (hydrogen atom) | 391.7 |
| C-H | NC1CC[CH]O1 + [H] (hydrogen atom) | 389.7 |
| C-N | [NH2] (amino radical) + [CH]1CCCO1 | 366.1 |

## CC(C)c1nc(S)co1

| bond | radicals formed | enthalpy of homolysis (kJ/mol) |
| --- | --- | --- |
| C-H | CC(C)c1nc(S)[c]o1 + [H] (hydrogen atom) | 510.1 |
| C-C | C[CH]C (isopropyl radical) + Sc1co[c]n1 | 466.2 |
| C-H | [CH2]C(C)c1nc(S)co1 + [H] (hydrogen atom) | 429.3 |
| C-S | CC(C)c1n[c]co1 + [SH] (sulfanyl radical) | 390.3 |
| C-H | C[C](C)c1nc(S)co1 + [H] (hydrogen atom) | 352.5 |
| S-H | CC(C)c1nc([S])co1 + [H] (hydrogen atom) | 327.4 |
| C-C | [CH3] (methyl radical) + C[CH]c1nc(S)co1 | 318.6 |

## N#CC(N)(N)C[SiH3]

| bond | radicals formed | enthalpy of homolysis (kJ/mol) |
| --- | --- | --- |
| C-C | [C]#N + N[C](N)C[SiH3] | 455.7 |
| N-H | N#CC([NH])(N)C[SiH3] + [H] (hydrogen atom) | 428.6 |
| C-H | N#CC(N)(N)[CH][SiH3] + [H] (hydrogen atom) | 409.5 |
| Si-H | N#CC(N)(N)C[SiH2] + [H] (hydrogen atom) | 388.0 |
| C-Si | [CH2]C(N)(N)C#N + [SiH3] | 363.2 |
| C-N | N#C[C](N)C[SiH3] + [NH2] (amino radical) | 299.7 |
| C-C | N#C[C](N)N + [CH2][SiH3] | 291.5 |

## N=CCC1CO1

| bond | radicals formed | enthalpy of homolysis (kJ/mol) |
| --- | --- | --- |
| C-H | N=CCC1[CH]O1 + [H] (hydrogen atom) | 434.7 |
| C-H | N=CC[C]1CO1 + [H] (hydrogen atom) | 429.9 |
| C-H | N=[C]CC1CO1 + [H] (hydrogen atom) | 400.7 |
| N-H | [N]=CCC1CO1 + [H] (hydrogen atom) | 376.3 |
| C-H | N=C[CH]C1CO1 + [H] (hydrogen atom) | 365.4 |
| C-C | [CH]=N + [CH2]C1CO1 | 362.3 |
| C-C | [CH2]C=N + [CH]1CO1 | 357.6 |

## COCSCCCl

| bond | radicals formed | enthalpy of homolysis (kJ/mol) |
| --- | --- | --- |
| C-H | COCSC[CH]Cl + [H] (hydrogen atom) | 407.7 |
| C-H | [CH2]OCSCCCl + [H] (hydrogen atom) | 406.8 |
| C-H | CO[CH]SCCCl + [H] (hydrogen atom) | 390.2 |
| C-H | COCS[CH]CCl + [H] (hydrogen atom) | 389.2 |
| C-Cl | [CH2]CSCOC + [Cl] (chlorine atom) | 352.2 |
| C-O | [CH3] (methyl radical) + [O]CSCCCl | 347.3 |
| C-C | [CH2]SCOC + [CH2]Cl | 344.8 |
| C-O | C[O] (methoxy radical) + [CH2]SCCCl | 334.2 |
| C-S | COC[S] + [CH2]CCl | 311.0 |
| C-S | [CH2]OC + [S]CCCl | 302.8 |

## COCCC(=O)C(=O)O

| bond | radicals formed | enthalpy of homolysis (kJ/mol) |
| --- | --- | --- |
| C-O | COCCC(=O)[C]=O + [OH] (hydroxyl radical) | 452.0 |
| C-H | [CH2]OCCC(=O)C(=O)O + [H] (hydrogen atom) | 405.4 |
| C-H | CO[CH]CC(=O)C(=O)O + [H] (hydrogen atom) | 394.6 |
| C-H | COC[CH]C(=O)C(=O)O + [H] (hydrogen atom) | 380.8 |
| C-C | [CH2]COC + O=[C]C(=O)O | 370.8 |
| C-O | C[O] (methoxy radical) + [CH2]CC(=O)C(=O)O | 357.7 |
| C-O | [CH3] (methyl radical) + [O]CCC(=O)C(=O)O | 355.5 |
| C-C | COCC[C]=O + O=[C]O | 340.7 |
| C-C | [CH2]OC + [CH2]C(=O)C(=O)O | 332.4 |